Calculated positions (Å), relaxed positions (Å), forces (kJ/mol/Å, ±0.9) and work on the way back, half of force times distance (kJ/mol), distorted molecules. Atoms in the order of the SMILES, hydrogens last

COC(=O)C(=O)c1ccc(C)cc1

atom x y z x0 y0 z0 Fx Fy Fz work
C1 -3.892 -2.301 1.165 -3.892 -2.301 1.165 -1.3 1.6 -2.9 0.0
O2 -2.544 -2.372 0.676 -2.544 -2.372 0.676 -1.5 0.0 0.5 0.0
C3 -1.732 -1.448 1.177 -1.732 -1.448 1.177 4.5 -3.2 -3.0 0.0
O4 -2.055 -0.588 1.957 -2.055 -0.588 1.957 -1.1 3.8 2.4 0.0
C5 -0.296 -1.646 0.685 -0.296 -1.646 0.685 2.8 -5.8 0.7 0.0
O6 0.195 -2.749 0.788 0.195 -2.749 0.788 -2.1 -1.1 1.1 0.0
C7 0.434 -0.474 0.154 0.434 -0.474 0.154 -12.3 -38.6 15.4 0.0
C8 -0.162 0.777 -0.002 -0.162 0.777 -0.002 -49.1 -217.8 77.7 0.0
C9 0.613 1.731 -0.532 0.566 1.828 -0.544 -272.8 589.2 -76.9 35.4
C10 1.893 1.659 -0.933 1.893 1.659 -0.933 198.2 -110.3 -35.6 0.0
C11 2.687 2.803 -1.492 2.687 2.803 -1.492 -17.9 4.2 4.2 0.0
C12 2.480 0.399 -0.774 2.480 0.399 -0.774 43.2 -13.5 -10.1 0.0
C13 1.763 -0.657 -0.239 1.763 -0.657 -0.239 -2.7 -0.3 1.0 0.0
H14 -4.320 -1.325 0.949 -4.320 -1.325 0.949 0.9 -1.3 0.6 0.0
H15 -3.907 -2.471 2.237 -3.907 -2.471 2.237 0.4 0.3 1.8 0.0
H16 -4.429 -3.082 0.643 -4.429 -3.082 0.643 -0.1 -1.0 -0.5 0.0
H17 -1.183 0.936 0.310 -1.183 0.936 0.310 8.7 17.0 -7.0 0.0
H18 0.097 2.796 -0.665 0.097 2.796 -0.665 104.1 -214.4 26.5 0.0
H19 3.326 2.473 -2.309 3.326 2.473 -2.309 -2.3 -2.8 2.1 0.0
H20 2.034 3.591 -1.861 2.034 3.591 -1.861 -1.6 0.8 0.8 0.0
H21 3.330 3.233 -0.723 3.330 3.233 -0.723 -1.1 -0.9 0.7 0.0
H22 3.507 0.251 -1.078 3.507 0.251 -1.078 3.1 -6.5 0.8 0.0
H23 2.209 -1.633 -0.120 2.209 -1.633 -0.120 0.1 0.5 -0.3 0.0

Sum of the work: 35.4 kJ/mol. Energy above the relaxed shape: 37.2 kJ/mol

NCCNC(=O)CC(F)F

atom x y z x0 y0 z0 Fx Fy Fz work
N1 -2.648 -0.192 -1.288 -2.648 -0.192 -1.288 -2.2 0.0 -2.5 0.0
C2 -2.431 -1.092 -0.156 -2.431 -1.092 -0.156 1.1 2.5 1.7 0.0
C3 -0.949 -1.376 -0.013 -0.949 -1.376 -0.013 5.6 -2.9 5.3 0.0
N4 -0.231 -0.125 0.092 -0.231 -0.125 0.092 23.0 40.1 1.4 0.0
C5 0.965 -0.036 0.706 0.965 -0.036 0.706 12.2 -178.6 70.3 0.0
O6 1.513 -0.979 1.255 1.513 -0.979 1.255 -16.5 -120.4 11.9 0.0
C7 1.707 1.196 0.836 1.600 1.340 0.712 -398.3 538.9 -485.0 90.2
C8 3.021 1.246 0.226 3.021 1.246 0.226 209.2 -117.3 33.2 0.0
F9 3.639 2.447 0.376 3.639 2.447 0.376 -43.2 -5.4 5.2 0.0
F10 3.028 0.961 -1.106 3.028 0.961 -1.106 -40.5 12.3 28.6 0.0
H11 -2.505 -0.685 -2.161 -2.505 -0.685 -2.161 0.1 0.9 0.8 0.0
H12 -3.599 0.148 -1.299 -3.599 0.148 -1.299 2.1 -0.4 0.4 0.0
H13 -2.967 -2.043 -0.236 -2.967 -2.043 -0.236 0.7 -0.5 0.2 0.0
H14 -2.784 -0.587 0.744 -2.784 -0.587 0.744 -0.1 -0.1 -0.5 0.0
H15 -0.591 -1.951 -0.871 -0.591 -1.951 -0.871 0.8 0.1 -1.3 0.0
H16 -0.745 -1.965 0.879 -0.745 -1.965 0.879 0.6 0.2 -1.2 0.0
H17 -0.601 0.647 -0.435 -0.601 0.647 -0.435 0.1 5.9 -2.5 0.0
H18 1.067 2.063 0.096 1.067 2.063 0.096 149.9 -194.0 178.6 0.0
H19 1.617 1.697 1.742 1.617 1.697 1.742 28.4 22.1 184.2 0.0
H20 3.601 0.484 0.740 3.601 0.484 0.740 66.8 -3.4 -28.9 0.0

Sum of the work: 90.2 kJ/mol. Energy above the relaxed shape: 104.4 kJ/mol

C#CCCN(C)/C=C/N

atom x y z x0 y0 z0 Fx Fy Fz work
C1 -0.968 -2.435 3.500 -0.956 -2.402 3.408 709.6 809.5 -1316.3 78.2
C2 -0.423 -1.682 2.429 -0.461 -1.827 2.471 -714.7 -879.4 1340.4 105.5
C3 0.107 -0.993 1.434 0.096 -1.082 1.348 293.2 -623.4 -617.2 52.7
C4 -0.411 0.191 1.145 -0.625 0.263 1.162 -1087.3 539.0 668.9 141.4
N5 -0.199 1.101 0.260 -0.155 1.045 0.035 133.6 141.0 -1001.1 111.6
C6 1.119 1.453 0.205 1.191 1.551 0.168 442.0 355.2 -78.7 34.8
C7 -0.410 0.487 -1.275 -0.480 0.502 -1.216 -745.4 88.7 1313.3 65.5
C8 0.293 0.541 -2.217 0.308 0.465 -2.300 -144.5 -293.3 -1159.8 58.2
N9 -0.154 -0.044 -3.494 -0.066 -0.118 -3.532 594.4 294.8 -119.5 17.5
H10 -1.427 -2.773 4.266 -1.382 -2.921 4.231 -272.8 -213.4 461.0 1.6
H11 1.116 -0.939 1.603 1.161 -0.915 1.517 288.4 -6.9 -8.5 6.8
H12 -0.118 -1.730 0.433 0.006 -1.667 0.432 110.7 152.3 191.6 11.6
H13 -1.675 0.157 1.068 -1.691 0.074 1.027 265.4 -85.5 55.9 0.3
H14 -0.417 0.863 2.173 -0.513 0.861 2.067 22.6 -145.3 -153.1 7.2
H15 1.299 2.011 1.136 1.318 1.957 1.169 77.5 -80.4 33.9 3.5
H16 1.908 0.627 -0.074 1.961 0.786 -0.003 -122.1 140.0 77.9 10.7
H17 1.297 2.377 -0.500 1.348 2.352 -0.553 -37.0 -192.7 58.2 -0.1
H18 -1.373 0.112 -1.295 -1.490 0.107 -1.271 -179.0 -70.2 -2.9 10.6
H19 1.153 0.859 -2.220 1.322 0.837 -2.274 851.2 325.5 -36.7 69.3
H20 -0.058 0.412 -4.449 0.155 0.477 -4.318 69.5 -6.0 224.6 21.9
H21 -0.980 -0.414 -3.559 -1.047 -0.347 -3.566 -555.6 -249.5 68.1 10.0

Sum of the work: 818.7 kJ/mol. Energy above the relaxed shape: 839.1 kJ/mol